Effects of one substituent (computed, gas phase, 298.15 K, ±0.5 kcal/mol):

Bond dissociation enthalpy:

| substituent | molecule | product | bond dissociation enthalpy (kcal/mol) |
| --- | --- | --- | --- |
| bromo | CP(C)CCCBr | [CH2]P(C)C + [CH2]CBr | 82.1 |
| H | CCCP(C)C | [CH2]C + [CH2]P(C)C | 83.3 |
| chloro | CP(C)CCCCl | [CH2]P(C)C + [CH2]CCl | 83.9 |
| formyl | CP(C)CCCC=O | [CH2]P(C)C + [CH2]CC=O | 84.0 |
| fluoromethyl | CP(C)CCCCF | [CH2]P(C)C + [CH2]CCF | 84.0 |
| amino | CP(C)CCCN | [CH2]P(C)C + [CH2]CN | 84.1 |
| vinyl | C=CCCCP(C)C | [CH2]CC=C + [CH2]P(C)C | 84.2 |

Proton affinity:

| substituent | molecule | product | proton affinity (kcal/mol) |
| --- | --- | --- | --- |
| nitro | CS(=O)(=O)c1cnc([N+](=O)[O-])cn1 | CS(=O)(=O)c1cnc([N+](=O)[O-])c[nH+]1 | 192.8 |
| fluoro | CS(=O)(=O)c1cnc(F)cn1 | CS(=O)(=O)c1cnc(F)c[nH+]1 | 198.2 |
| methylsulfonyl | CS(=O)(=O)c1cnc(S(C)(=O)=O)cn1 | CS(=O)(=O)c1c[nH+]c(S(C)(=O)=O)cn1 | 199.1 |
| carboxy | CS(=O)(=O)c1cnc(C(=O)O)cn1 | CS(=O)(=O)c1cnc(C(=O)O)c[nH+]1 | 200.0 |
| acetyl | CC(=O)c1cnc(S(C)(=O)=O)cn1 | CC(=O)c1c[nH+]c(S(C)(=O)=O)cn1 | 203.5 |
| methylthio | CSc1cnc(S(C)(=O)=O)cn1 | CSc1c[nH+]c(S(C)(=O)=O)cn1 | 209.5 |
| phenyl | CS(=O)(=O)c1cnc(-c2ccccc2)cn1 | CS(=O)(=O)c1cnc(-c2ccccc2)c[nH+]1 | 211.0 |
| dimethylamino | CN(C)c1cnc(S(C)(=O)=O)cn1 | CN(C)c1c[nH+]c(S(C)(=O)=O)cn1 | 217.6 |